**Conformers, calculated (isolated molecules, atoms numbered as in the SMILES, hydrogens last, machine-learned potential, ±0.1 kcal/mol)**

CS/C=C\OCc1ccc(C(F)(F)F)cc1:

conformer: shape | ΔE (kcal/mol)
1: C1-S2-C3-C4 -161°; C3-C4-O5-C6 148°; C4-O5-C6-C7 -71°; O5-C6-C7-C8 159°; C9-C10-C11-F12 17° | 0.00
2: C1-S2-C3-C4 164°; C3-C4-O5-C6 -150°; C4-O5-C6-C7 72°; O5-C6-C7-C8 -160°; C9-C10-C11-F12 37° | 0.01
3: C1-S2-C3-C4 -55°; C3-C4-O5-C6 -151°; C4-O5-C6-C7 72°; O5-C6-C7-C8 20°; C9-C10-C11-F12 12° | 0.69
4: C1-S2-C3-C4 -55°; C3-C4-O5-C6 -151°; C4-O5-C6-C7 71°; O5-C6-C7-C8 -161°; C9-C10-C11-F12 -96° | 0.70

CS/C=C/OCc1ccc(Cl)cc1:

1: C1-S2-C3-C4 -118°; C3-C4-O5-C6 1°; C4-O5-C6-C7 -72°; O5-C6-C7-C8 150° | 0.00
2: C1-S2-C3-C4 -119°; C3-C4-O5-C6 1°; C4-O5-C6-C7 -73°; O5-C6-C7-C8 144° | 0.04
3: C1-S2-C3-C4 -115°; C3-C4-O5-C6 -1°; C4-O5-C6-C7 179°; O5-C6-C7-C8 -46° | 0.51
4: C1-S2-C3-C4 -116°; C3-C4-O5-C6 -1°; C4-O5-C6-C7 179°; O5-C6-C7-C8 -33° | 0.53
5: C1-S2-C3-C4 -117°; C3-C4-O5-C6 -1°; C4-O5-C6-C7 179°; O5-C6-C7-C8 -113° | 0.55

CS/C=C/OCc1ccncc1:

1: C1-S2-C3-C4 -118°; C3-C4-O5-C6 1°; C4-O5-C6-C7 -72°; O5-C6-C7-C8 -27° | 0.00
2: C1-S2-C3-C4 115°; C3-C4-O5-C6 3°; C4-O5-C6-C7 -74°; O5-C6-C7-C8 -28° | 0.55
3: C1-S2-C3-C4 -119°; C3-C4-O5-C6 178°; C4-O5-C6-C7 -73°; O5-C6-C7-C8 164° | 1.79
4: C1-S2-C3-C4 119°; C3-C4-O5-C6 -175°; C4-O5-C6-C7 -177°; O5-C6-C7-C8 -174° | 2.42